Reaction energies (computed, isolated molecules, 298.15 K, ±3 kJ/mol):

| reaction | reaction enthalpy (kJ/mol) |
| --- | --- |
| O=CCCCC(F)(F)F + C#N (hydrogen cyanide) -> N#CC(O)CCCC(F)(F)F | -52 |
| O=CCCCC(F)(F)F + NO (hydroxylamine) -> ON=CCCCC(F)(F)F + O (water) | -53 |